Conformers (calculated, gas phase, atoms numbered as in the SMILES, hydrogens last, ±0.1 kcal/mol)

ON[C@@H]1C[C@@H](Cl)[C@H](C(F)F)[C@@]1(F)NO:

| conformer | shape | energy above the lowest (kcal/mol) |
| --- | --- | --- |
| 1 | H15-O1-N2-C3 123°; O1-N2-C3-C4 178°; C5-C7-C8-F9 147°; C7-C11-N13-O14 -69°; C11-N13-O14-H24 114°; hydrogen bond N13-H···O1 2.15 Å | 0.00 |
| 2 | H15-O1-N2-C3 -128°; O1-N2-C3-C4 -178°; C5-C7-C8-F9 72°; C7-C11-N13-O14 -63°; C11-N13-O14-H24 130° | 0.19 |
| 3 | H15-O1-N2-C3 -125°; O1-N2-C3-C4 -62°; C5-C7-C8-F9 150°; C7-C11-N13-O14 -71°; C11-N13-O14-H24 113° | 1.62 |
| 4 | H15-O1-N2-C3 120°; O1-N2-C3-C4 -160°; C5-C7-C8-F9 -41°; C7-C11-N13-O14 -169°; C11-N13-O14-H24 -86°; hydrogen bond O14-H···O1 1.98 Å | 1.70 |
| 5 | H15-O1-N2-C3 -111°; O1-N2-C3-C4 -165°; C5-C7-C8-F9 -179°; C7-C11-N13-O14 63°; C11-N13-O14-H24 100° | 2.52 |

CC#CNCC(=O)O:

| conformer | shape | energy above the lowest (kcal/mol) |
| --- | --- | --- |
| 1 | C3-N4-C5-C6 -163°; N4-C5-C6-O7 15°; C5-C6-O8-H15 -177° | 0.00 |
| 2 | C3-N4-C5-C6 77°; N4-C5-C6-O7 16°; C5-C6-O8-H15 -177° | 0.22 |
| 3 | C3-N4-C5-C6 66°; N4-C5-C6-O7 -152°; C5-C6-O8-H15 179° | 1.17 |
| 4 | C3-N4-C5-C6 -86°; N4-C5-C6-O7 167°; C5-C6-O8-H15 4°; hydrogen bond O8-H···N4 2.02 Å | 1.62 |
| 5 | C3-N4-C5-C6 179°; N4-C5-C6-O7 152°; C5-C6-O8-H15 -178° | 1.84 |

C/N=C/C[S@@](C)=O:

| conformer | shape | energy above the lowest (kcal/mol) |
| --- | --- | --- |
| 1 | N2-C3-C4-S5 107°; C3-C4-S5-C6 -69° | 0.00 |
| 2 | N2-C3-C4-S5 -96°; C3-C4-S5-C6 80° | 0.54 |
| 3 | N2-C3-C4-S5 -116°; C3-C4-S5-C6 -177° | 0.74 |
| 4 | N2-C3-C4-S5 -14°; C3-C4-S5-C6 76° | 1.20 |
| 5 | N2-C3-C4-S5 91°; C3-C4-S5-C6 61° | 1.69 |

C/N=C\C[S@@](C)=O:

| conformer | shape | energy above the lowest (kcal/mol) |
| --- | --- | --- |
| 1 | N2-C3-C4-S5 83°; C3-C4-S5-C6 64° | 0.00 |
| 2 | N2-C3-C4-S5 -90°; C3-C4-S5-C6 -53° | 0.03 |
| 3 | N2-C3-C4-S5 119°; C3-C4-S5-C6 -60° | 0.23 |
| 4 | N2-C3-C4-S5 -92°; C3-C4-S5-C6 -178° | 1.02 |

CC#CCC(=O)OCc1ccc(C#N)cc1:

| conformer | shape | energy above the lowest (kcal/mol) |
| --- | --- | --- |
| 1 | C3-C4-C5-O6 111°; C4-C5-O7-C8 175°; C5-O7-C8-C9 -82°; O7-C8-C9-C10 99° | 0.00 |
| 2 | C3-C4-C5-O6 9°; C4-C5-O7-C8 -177°; C5-O7-C8-C9 85°; O7-C8-C9-C10 -96° | 0.12 |
| 3 | C3-C4-C5-O6 11°; C4-C5-O7-C8 -177°; C5-O7-C8-C9 85°; O7-C8-C9-C10 84° | 0.15 |
| 4 | C3-C4-C5-O6 130°; C4-C5-O7-C8 178°; C5-O7-C8-C9 -81°; O7-C8-C9-C10 102° | 0.21 |
| 5 | C3-C4-C5-O6 -118°; C4-C5-O7-C8 179°; C5-O7-C8-C9 -85°; O7-C8-C9-C10 -82° | 0.33 |

NCc1cc(F)nc(C(N)=O)c1:

| conformer | shape | energy above the lowest (kcal/mol) |
| --- | --- | --- |
| 1 | H13-N1-C2-C3 74°; N1-C2-C3-C4 21°; N7-C8-C9-N10 1°; C8-C9-N10-H18 0° | 0.00 |
| 2 | H13-N1-C2-C3 -61°; N1-C2-C3-C4 -102°; N7-C8-C9-N10 0°; C8-C9-N10-H18 -1° | 0.85 |
| 3 | H13-N1-C2-C3 -70°; N1-C2-C3-C4 151°; N7-C8-C9-N10 0°; C8-C9-N10-H18 1° | 0.95 |